Bond lengths and angles (computed, isolated molecules, atoms numbered as in the SMILES, hydrogens last)

**COc1cc(C)cc(CCO)n1**

bond	length (Å)
C1-O2	1.425
O2-C3	1.345
C3:C4	1.401
C4:C5	1.378
C5-C6	1.500
C5:C7	1.404
C7:C8	1.380
C8-C9	1.504
C9-C10	1.525
C10-O11	1.413
C8:N12	1.354
N12:C3	1.318

angle	value (degrees)
C1-O2-C3	116.5
O2-C3-C4	116.4
O2-C3-N12	119.6
C4-C3-N12	124.0
C3-C4-C5	118.3
C4-C5-C6	121.5
C4-C5-C7	118.0
C6-C5-C7	120.4
C5-C7-C8	119.8
C7-C8-C9	122.1
C7-C8-N12	121.9
C9-C8-N12	116.0
C8-C9-C10	113.0
C9-C10-O11	112.4

**COc1cc(C)ccc1[C@@](C)(F)Oc1ncc[nH]1**

bond	length (Å)
C1-O2	1.414
O2-C3	1.359
C3:C4	1.392
C4:C5	1.396
C5-C6	1.502
C5:C7	1.388
C7:C8	1.391
C8:C9	1.390
C9-C10	1.514
C10-C11	1.506
C10-F12	1.399
C10-O13	1.402
O13-C14	1.355
C14:N15	1.302
N15:C16	1.383
C16:C17	1.363
C17:N18	1.381
C9:C3	1.406
N18:C14	1.355

angle	value (degrees)
C1-O2-C3	117.5
O2-C3-C4	123.1
O2-C3-C9	116.9
C4-C3-C9	120.0
C3-C4-C5	121.0
C4-C5-C6	120.1
C4-C5-C7	118.8
C6-C5-C7	121.1
C5-C7-C8	120.3
C7-C8-C9	121.3
C8-C9-C10	120.4
C8-C9-C3	118.4
C10-C9-C3	121.1
C9-C10-C11	113.6

**COc1cc(C)oc1CCOc1c(OC)n[nH]c1N(C)CCO**

bond	length (Å)
C1-O2	1.415
O2-C3	1.358
C3:C4	1.435
C4:C5	1.358
C5-C6	1.482
C5:O7	1.357
O7:C8	1.374
C8-C9	1.480
C9-C10	1.516
C10-O11	1.431
O11-C12	1.361
C12:C13	1.414
C13-O14	1.343
O14-C15	1.425
C13:N16	1.323
N16:N17	1.353
N17:C18	1.353
C18-N19	1.408
N19-C20	1.466
N19-C21	1.470
C21-C22	1.513
C22-O23	1.415
C8:C3	1.358
C18:C12	1.380

angle	value (degrees)
C1-O2-C3	114.5
O2-C3-C4	129.1
O2-C3-C8	123.6
C4-C3-C8	107.4
C3-C4-C5	105.7
C4-C5-C6	133.0
C4-C5-O7	110.4
C6-C5-O7	116.7
C5-O7-C8	107.8
O7-C8-C9	118.3
O7-C8-C3	108.8
C9-C8-C3	132.9
C8-C9-C10	111.9
C9-C10-O11	107.3

**COc1cc(/C=C(\C#N)[C@@H]2CCNC2)no1**

bond	length (Å)
C1-O2	1.428
O2-C3	1.321
C3:C4	1.360
C4:C5	1.424
C5-C6	1.453
C6=C7	1.345
C7-C8	1.436
C8#N9	1.159
C7-C10	1.503
C10-C11	1.554
C11-C12	1.531
C12-N13	1.462
N13-C14	1.457
C5:N15	1.318
N15:O16	1.395
O16:C3	1.334
C14-C10	1.536

angle	value (degrees)
C1-O2-C3	113.7
O2-C3-C4	134.3
O2-C3-O16	113.9
C4-C3-O16	111.8
C3-C4-C5	102.3
C4-C5-C6	131.9
C4-C5-N15	112.1
C6-C5-N15	116.0
C5-C6-C7	127.8
C6-C7-C8	121.4
C6-C7-C10	123.0
C8-C7-C10	115.6
C7-C8-N9	177.4
C7-C10-C11	114.0

**COc1cc(/C=N\O)c(C(N)=O)c2cc(O)ccc12**

bond	length (Å)
C1-O2	1.417
O2-C3	1.354
C3:C4	1.371
C4:C5	1.417
C5-C6	1.478
C6=N7	1.280
N7-O8	1.403
C5:C9	1.383
C9-C10	1.500
C10-N11	1.358
C10=O12	1.219
C9:C13	1.428
C13:C14	1.417
C14:C15	1.371
C15-O16	1.362
C15:C17	1.409
C17:C18	1.369
C18:C19	1.415
C19:C3	1.424
C19:C13	1.416

angle	value (degrees)
C1-O2-C3	116.9
O2-C3-C4	124.0
O2-C3-C19	115.0
C4-C3-C19	120.9
C3-C4-C5	119.9
C4-C5-C6	119.5
C4-C5-C9	120.7
C6-C5-C9	119.5
C5-C6-N7	129.8
C6-N7-O8	112.9
C5-C9-C10	121.1
C5-C9-C13	120.0
C10-C9-C13	118.9
C9-C10-N11	114.8

**COc1cc(/C=N\O)ccc1NS(=O)(=O)c1ccccc1**

bond	length (Å)
C1-O2	1.418
O2-C3	1.360
C3:C4	1.386
C4:C5	1.404
C5-C6	1.465
C6=N7	1.282
N7-O8	1.401
C5:C9	1.397
C9:C10	1.388
C10:C11	1.386
C11-N12	1.417
N12-S13	1.656
S13=O14	1.425
S13=O15	1.424
S13-C16	1.762
C16:C17	1.392
C17:C18	1.389
C18:C19	1.392
C19:C20	1.391
C20:C21	1.390
C11:C3	1.403
C21:C16	1.392

angle	value (degrees)
C1-O2-C3	117.1
O2-C3-C4	124.4
O2-C3-C11	114.8
C4-C3-C11	120.8
C3-C4-C5	119.6
C4-C5-C6	124.9
C4-C5-C9	119.1
C6-C5-C9	115.9
C5-C6-N7	133.2
C6-N7-O8	113.6
C5-C9-C10	121.1
C9-C10-C11	119.7
C10-C11-N12	121.8
C10-C11-C3	119.6